# Computed proton affinities of C=C(C=CS(C)(=O)=O)[Si](C)(C)C (gas phase, 298.15 K, from a machine-learned potential, ±2 kJ/mol)

| ion formed | atom | proton affinity (kJ/mol) |
| --- | --- | --- |
| C=C(C=CS(C)(=O)=[OH+])[Si](C)(C)C | O | 835.3 |